Calculated electron affinities of radicals (gas phase, 298.15 K, ±0.5 kcal/mol)

radical	anion	electron affinity (kcal/mol)
CP(C)C1[N]CCN1	CP(C)C1[N-]CCN1	24.8
CC1[N]COCC1C=O	CC1[N-]COCC1C=O	40.6
[CH2]C(=O)NC(C=O)C=CC=C	C=CC=CC(C=O)NC([CH2-])=O	46.8
CC1NCOC[C]1C=O	CC1NCOC[C-]1C=O	47.5
C=C(C)PCC[O]	C=C(C)PCC[O-]	50.8
CSN1CCC([O])CC1	CSN1CCC([O-])CC1	51.4
C=CC=C[C](C=O)NC(C)=O	C=CC=C[C-](C=O)NC(C)=O	52.0
COc1ccc(CC(=O)C(=O)[CH]SC)cc1	COc1ccc(CC(=O)C(=O)[CH-]SC)cc1	53.4
COc1ccc([CH]C(=O)C(=O)CSC)cc1	COc1ccc([CH-]C(=O)C(=O)CSC)cc1	55.7
CC(=O)NC(Cl)Oc1c(SC(O)OC(F)(F)F)oc([O])c1N(C)C	CC(=O)NC(Cl)Oc1c(SC(O)OC(F)(F)F)oc([O-])c1N(C)C	58.2
[C]#CC1CCN(C)CC1	[C-]#CC1CCN(C)CC1	68.6
C=CC=CC(C=O)[N]C(C)=O	C=CC=CC(C=O)[N-]C(C)=O	74.3
CC(=O)[N]C(Cl)Oc1c(SC(O)OC(F)(F)F)oc(O)c1N(C)C	CC(=O)[N-]C(Cl)Oc1c(SC(O)OC(F)(F)F)oc(O)c1N(C)C	98.8